# Bond strengths (calculated, gas phase, 298.15 K, some bonds left out, from a machine-learned potential, ±0.6 kcal/mol)

## CC(CCc1cnnc(Br)n1)c1ccccc1Cc1conn1

{"bond": "C-C", "radicals_formed": "[CH3] (methyl radical) + Brc1nncc(CC[CH]c2ccccc2Cc2conn2)n1", "bond_dissociation_enthalpy_kcal_per_mol": 75.8}
{"bond": "C-C", "radicals_formed": "C[CH]c1ccccc1Cc1conn1 + [CH2]Cc1cnnc(Br)n1", "bond_dissociation_enthalpy_kcal_per_mol": 79.9}
{"bond": "C-C", "radicals_formed": "[CH2]C(C)c1ccccc1Cc1conn1 + [CH2]c1cnnc(Br)n1", "bond_dissociation_enthalpy_kcal_per_mol": 82.7}
{"bond": "C-C", "radicals_formed": "[CH2]CC(C)c1ccccc1Cc1conn1 + Brc1n[c]cnn1", "bond_dissociation_enthalpy_kcal_per_mol": 103.1}
{"bond": "C-Br", "radicals_formed": "CC(CCc1cnn[c]n1)c1ccccc1Cc1conn1 + [Br] (bromine atom)", "bond_dissociation_enthalpy_kcal_per_mol": 78.4}
{"bond": "C-C", "radicals_formed": "C[CH]CCc1cnnc(Br)n1 + [c]1ccccc1Cc1conn1", "bond_dissociation_enthalpy_kcal_per_mol": 103.6}
{"bond": "C-C", "radicals_formed": "CC(CCc1cnnc(Br)n1)c1[c]cccc1 + [CH2]c1conn1", "bond_dissociation_enthalpy_kcal_per_mol": 92.4}
{"bond": "C-C", "radicals_formed": "[CH2]c1ccccc1C(C)CCc1cnnc(Br)n1 + [c]1conn1", "bond_dissociation_enthalpy_kcal_per_mol": 102.6}
{"bond": "C-H", "radicals_formed": "[CH2]C(CCc1cnnc(Br)n1)c1ccccc1Cc1conn1 + [H] (hydrogen atom)", "bond_dissociation_enthalpy_kcal_per_mol": 102.0}
{"bond": "C-H", "radicals_formed": "C[C](CCc1cnnc(Br)n1)c1ccccc1Cc1conn1 + [H] (hydrogen atom)", "bond_dissociation_enthalpy_kcal_per_mol": 91.1}
{"bond": "C-H", "radicals_formed": "CC([CH]Cc1cnnc(Br)n1)c1ccccc1Cc1conn1 + [H] (hydrogen atom)", "bond_dissociation_enthalpy_kcal_per_mol": 99.0}
{"bond": "C-H", "radicals_formed": "CC(C[CH]c1cnnc(Br)n1)c1ccccc1Cc1conn1 + [H] (hydrogen atom)", "bond_dissociation_enthalpy_kcal_per_mol": 86.7}
{"bond": "C-H", "radicals_formed": "CC(CCc1[c]nnc(Br)n1)c1ccccc1Cc1conn1 + [H] (hydrogen atom)", "bond_dissociation_enthalpy_kcal_per_mol": 108.8}
{"bond": "C-H", "radicals_formed": "CC(CCc1cnnc(Br)n1)c1[c]cccc1Cc1conn1 + [H] (hydrogen atom)", "bond_dissociation_enthalpy_kcal_per_mol": 111.5}
{"bond": "C-H", "radicals_formed": "CC(CCc1cnnc(Br)n1)c1c[c]ccc1Cc1conn1 + [H] (hydrogen atom)", "bond_dissociation_enthalpy_kcal_per_mol": 113.2}
{"bond": "C-H", "radicals_formed": "CC(CCc1cnnc(Br)n1)c1cc[c]cc1Cc1conn1 + [H] (hydrogen atom)", "bond_dissociation_enthalpy_kcal_per_mol": 113.2}
{"bond": "C-H", "radicals_formed": "CC(CCc1cnnc(Br)n1)c1ccc[c]c1Cc1conn1 + [H] (hydrogen atom)", "bond_dissociation_enthalpy_kcal_per_mol": 112.0}
{"bond": "C-H", "radicals_formed": "CC(CCc1cnnc(Br)n1)c1ccccc1[CH]c1conn1 + [H] (hydrogen atom)", "bond_dissociation_enthalpy_kcal_per_mol": 85.8}

## C=C(C)CC(=N)c1ccc([N+](=O)[O-])cc1

{"bond": "C-C", "radicals_formed": "C=[C]CC(=N)c1ccc([N+](=O)[O-])cc1 + [CH3] (methyl radical)", "bond_dissociation_enthalpy_kcal_per_mol": 100.2}
{"bond": "C-C", "radicals_formed": "C=[C]C + [CH2]C(=N)c1ccc([N+](=O)[O-])cc1", "bond_dissociation_enthalpy_kcal_per_mol": 90.3}
{"bond": "C-C", "radicals_formed": "[CH2]C(=C)C + N=[C]c1ccc([N+](=O)[O-])cc1", "bond_dissociation_enthalpy_kcal_per_mol": 75.4}
{"bond": "C-C", "radicals_formed": "C=C(C)C[C]=N + O=[N+]([O-])c1cc[c]cc1", "bond_dissociation_enthalpy_kcal_per_mol": 104.0}
{"bond": "C-H", "radicals_formed": "[CH]=C(C)CC(=N)c1ccc([N+](=O)[O-])cc1 + [H] (hydrogen atom)", "bond_dissociation_enthalpy_kcal_per_mol": 112.3}
{"bond": "C-H", "radicals_formed": "[CH2]C(=C)CC(=N)c1ccc([N+](=O)[O-])cc1 + [H] (hydrogen atom)", "bond_dissociation_enthalpy_kcal_per_mol": 88.5}
{"bond": "C-H", "radicals_formed": "C=C(C)[CH]C(=N)c1ccc([N+](=O)[O-])cc1 + [H] (hydrogen atom)", "bond_dissociation_enthalpy_kcal_per_mol": 85.0}
{"bond": "N-H", "radicals_formed": "C=C(C)CC(=[N])c1ccc([N+](=O)[O-])cc1 + [H] (hydrogen atom)", "bond_dissociation_enthalpy_kcal_per_mol": 92.4}
{"bond": "C-H", "radicals_formed": "C=C(C)CC(=N)c1[c]cc([N+](=O)[O-])cc1 + [H] (hydrogen atom)", "bond_dissociation_enthalpy_kcal_per_mol": 112.0}
{"bond": "C-H", "radicals_formed": "C=C(C)CC(=N)c1c[c]c([N+](=O)[O-])cc1 + [H] (hydrogen atom)", "bond_dissociation_enthalpy_kcal_per_mol": 115.6}

## COCC(=O)CBr

{"bond": "C-O", "radicals_formed": "[CH3] (methyl radical) + [O]CC(=O)CBr", "bond_dissociation_enthalpy_kcal_per_mol": 83.8}
{"bond": "C-O", "radicals_formed": "C[O] (methoxy radical) + [CH2]C(=O)CBr", "bond_dissociation_enthalpy_kcal_per_mol": 78.0}
{"bond": "C-C", "radicals_formed": "[CH2]OC + O=[C]CBr", "bond_dissociation_enthalpy_kcal_per_mol": 78.5}
{"bond": "C-C", "radicals_formed": "COC[C]=O + [CH2]Br", "bond_dissociation_enthalpy_kcal_per_mol": 81.3}
{"bond": "C-Br", "radicals_formed": "[CH2]C(=O)COC + [Br] (bromine atom)", "bond_dissociation_enthalpy_kcal_per_mol": 61.7}
{"bond": "C-H", "radicals_formed": "[CH2]OCC(=O)CBr + [H] (hydrogen atom)", "bond_dissociation_enthalpy_kcal_per_mol": 97.2}
{"bond": "C-H", "radicals_formed": "CO[CH]C(=O)CBr + [H] (hydrogen atom)", "bond_dissociation_enthalpy_kcal_per_mol": 83.8}
{"bond": "C-H", "radicals_formed": "COCC(=O)[CH]Br + [H] (hydrogen atom)", "bond_dissociation_enthalpy_kcal_per_mol": 90.9}

## CCC1CC(NC(=O)Nc2nc[nH]n2)([Si](C)(C)C)C1

{"bond": "C-C", "radicals_formed": "[CH3] (methyl radical) + [CH2]C1CC(NC(=O)Nc2nc[nH]n2)([Si](C)(C)C)C1", "bond_dissociation_enthalpy_kcal_per_mol": 89.1}
{"bond": "C-C", "radicals_formed": "[CH2]C (ethyl radical) + C[Si](C)(C)C1(NC(=O)Nc2nc[nH]n2)C[CH]C1", "bond_dissociation_enthalpy_kcal_per_mol": 90.1}
{"bond": "C-N", "radicals_formed": "CCC1CC([NH])([Si](C)(C)C)C1 + O=[C]Nc1nc[nH]n1", "bond_dissociation_enthalpy_kcal_per_mol": 95.1}
{"bond": "C-N", "radicals_formed": "CCC1CC(N[C]=O)([Si](C)(C)C)C1 + [NH]c1nc[nH]n1", "bond_dissociation_enthalpy_kcal_per_mol": 88.3}
{"bond": "C-N", "radicals_formed": "CCC1CC(NC([NH])=O)([Si](C)(C)C)C1 + [c]1nc[nH]n1", "bond_dissociation_enthalpy_kcal_per_mol": 117.3}
{"bond": "C-Si", "radicals_formed": "CCC1C[C](NC(=O)Nc2nc[nH]n2)C1 + C[Si](C)C", "bond_dissociation_enthalpy_kcal_per_mol": 83.4}
{"bond": "C-Si", "radicals_formed": "CCC1CC(NC(=O)Nc2nc[nH]n2)([Si](C)C)C1 + [CH3] (methyl radical)", "bond_dissociation_enthalpy_kcal_per_mol": 93.1}
{"bond": "C-H", "radicals_formed": "[CH2]CC1CC(NC(=O)Nc2nc[nH]n2)([Si](C)(C)C)C1 + [H] (hydrogen atom)", "bond_dissociation_enthalpy_kcal_per_mol": 101.4}
{"bond": "C-H", "radicals_formed": "CC[C]1CC(NC(=O)Nc2nc[nH]n2)([Si](C)(C)C)C1 + [H] (hydrogen atom)", "bond_dissociation_enthalpy_kcal_per_mol": 98.2}
{"bond": "C-H", "radicals_formed": "CCC1[CH]C(NC(=O)Nc2nc[nH]n2)([Si](C)(C)C)C1 + [H] (hydrogen atom)", "bond_dissociation_enthalpy_kcal_per_mol": 98.6}
{"bond": "N-H", "radicals_formed": "CCC1CC([N]C(=O)Nc2nc[nH]n2)([Si](C)(C)C)C1 + [H] (hydrogen atom)", "bond_dissociation_enthalpy_kcal_per_mol": 101.4}
{"bond": "N-H", "radicals_formed": "CCC1CC(NC(=O)[N]c2nc[nH]n2)([Si](C)(C)C)C1 + [H] (hydrogen atom)", "bond_dissociation_enthalpy_kcal_per_mol": 103.0}
{"bond": "C-H", "radicals_formed": "CCC1CC(NC(=O)Nc2n[c][nH]n2)([Si](C)(C)C)C1 + [H] (hydrogen atom)", "bond_dissociation_enthalpy_kcal_per_mol": 118.8}
{"bond": "N-H", "radicals_formed": "CCC1CC(NC(=O)NC2=N[N]C=N2)([Si](C)(C)C)C1 + [H] (hydrogen atom)", "bond_dissociation_enthalpy_kcal_per_mol": 94.4}
{"bond": "C-H", "radicals_formed": "[CH2][Si](C)(C)C1(NC(=O)Nc2nc[nH]n2)CC(CC)C1 + [H] (hydrogen atom)", "bond_dissociation_enthalpy_kcal_per_mol": 101.3}

## C=CC=C(Oc1ccccc1)C(=O)N(C)C

{"bond": "C-C", "radicals_formed": "[CH]=C (vinyl radical) + [CH]=C(Oc1ccccc1)C(=O)N(C)C", "bond_dissociation_enthalpy_kcal_per_mol": 120.5}
{"bond": "C-O", "radicals_formed": "C=CC=[C]C(=O)N(C)C + [O]c1ccccc1 (phenoxy radical)", "bond_dissociation_enthalpy_kcal_per_mol": 76.8}
{"bond": "C-O", "radicals_formed": "C=CC=C([O])C(=O)N(C)C + [c]1ccccc1 (phenyl radical)", "bond_dissociation_enthalpy_kcal_per_mol": 70.4}
{"bond": "C-C", "radicals_formed": "C=CC=[C]Oc1ccccc1 + CN(C)[C]=O", "bond_dissociation_enthalpy_kcal_per_mol": 95.4}
{"bond": "C-N", "radicals_formed": "C=CC=C([C]=O)Oc1ccccc1 + C[N]C", "bond_dissociation_enthalpy_kcal_per_mol": 90.5}
{"bond": "C-N", "radicals_formed": "C=CC=C(Oc1ccccc1)C(=O)[N]C + [CH3] (methyl radical)", "bond_dissociation_enthalpy_kcal_per_mol": 87.3}
{"bond": "C-H", "radicals_formed": "[CH]=CC=C(Oc1ccccc1)C(=O)N(C)C + [H] (hydrogen atom)", "bond_dissociation_enthalpy_kcal_per_mol": 111.9}
{"bond": "C-H", "radicals_formed": "C=[C]C=C(Oc1ccccc1)C(=O)N(C)C + [H] (hydrogen atom)", "bond_dissociation_enthalpy_kcal_per_mol": 99.1}
{"bond": "C-H", "radicals_formed": "C=C[C]=C(Oc1ccccc1)C(=O)N(C)C + [H] (hydrogen atom)", "bond_dissociation_enthalpy_kcal_per_mol": 107.0}
{"bond": "C-H", "radicals_formed": "C=CC=C(Oc1[c]cccc1)C(=O)N(C)C + [H] (hydrogen atom)", "bond_dissociation_enthalpy_kcal_per_mol": 114.6}
{"bond": "C-H", "radicals_formed": "C=CC=C(Oc1c[c]ccc1)C(=O)N(C)C + [H] (hydrogen atom)", "bond_dissociation_enthalpy_kcal_per_mol": 112.8}
{"bond": "C-H", "radicals_formed": "C=CC=C(Oc1cc[c]cc1)C(=O)N(C)C + [H] (hydrogen atom)", "bond_dissociation_enthalpy_kcal_per_mol": 113.6}
{"bond": "C-H", "radicals_formed": "[CH2]N(C)C(=O)C(=CC=C)Oc1ccccc1 + [H] (hydrogen atom)", "bond_dissociation_enthalpy_kcal_per_mol": 93.1}

## CC(C)c1cc([N+](=O)[O-])nc(Br)n1

{"bond": "C-C", "radicals_formed": "[CH3] (methyl radical) + C[CH]c1cc([N+](=O)[O-])nc(Br)n1", "bond_dissociation_enthalpy_kcal_per_mol": 77.3}
{"bond": "C-C", "radicals_formed": "C[CH]C (isopropyl radical) + O=[N+]([O-])c1c[c]nc(Br)n1", "bond_dissociation_enthalpy_kcal_per_mol": 101.9}
{"bond": "C-Br", "radicals_formed": "CC(C)c1cc([N+](=O)[O-])n[c]n1 + [Br] (bromine atom)", "bond_dissociation_enthalpy_kcal_per_mol": 77.8}
{"bond": "C-H", "radicals_formed": "[CH2]C(C)c1cc([N+](=O)[O-])nc(Br)n1 + [H] (hydrogen atom)", "bond_dissociation_enthalpy_kcal_per_mol": 102.4}
{"bond": "C-H", "radicals_formed": "C[C](C)c1cc([N+](=O)[O-])nc(Br)n1 + [H] (hydrogen atom)", "bond_dissociation_enthalpy_kcal_per_mol": 85.3}
{"bond": "C-H", "radicals_formed": "CC(C)c1[c]c([N+](=O)[O-])nc(Br)n1 + [H] (hydrogen atom)", "bond_dissociation_enthalpy_kcal_per_mol": 117.1}
{"bond": "C-N", "radicals_formed": "CC(C)c1c[c]nc(Br)n1 + O=[N+][O-]", "bond_dissociation_enthalpy_kcal_per_mol": 63.5}